# Computed tautomeric equilibria (gas phase, 298.15 K, ±0.02 eV)

{"tautomer_a": "C=C(O)NCC(O)(C#N)C(=N)O", "tautomer_b": "CC(=O)NCC(O)(C#N)C(N)=O", "delta_h_a_to_b_ev": -1.864, "delta_g_a_to_b_ev": -1.883}
{"tautomer_a": "CC(=O)NCC(O)(C#N)C(=N)O", "tautomer_b": "CC(=O)NCC(O)(C#N)C(N)=O", "delta_h_a_to_b_ev": -0.584, "delta_g_a_to_b_ev": -0.600}
{"tautomer_a": "CC(O)=NCC(O)(C#N)C(N)=O", "tautomer_b": "CC(=O)NCC(O)(C#N)C(N)=O", "delta_h_a_to_b_ev": -0.637, "delta_g_a_to_b_ev": -0.646}
{"tautomer_a": "C=C(O)NCC(O)(C#N)C(N)=O", "tautomer_b": "CC(=O)NCC(O)(C#N)C(N)=O", "delta_h_a_to_b_ev": -1.175, "delta_g_a_to_b_ev": -1.203}
{"tautomer_a": "C[Si](C)(C)N=C(O)NC(F)F", "tautomer_b": "C[Si](C)(C)NC(=O)NC(F)F", "delta_h_a_to_b_ev": -0.734, "delta_g_a_to_b_ev": -0.746}
{"tautomer_a": "C[Si](C)(C)NC(O)=NC(F)F", "tautomer_b": "C[Si](C)(C)NC(=O)NC(F)F", "delta_h_a_to_b_ev": -0.544, "delta_g_a_to_b_ev": -0.571}
{"tautomer_a": "CN(C)C1CC(=C(O)O)C(=O)O1", "tautomer_b": "CN(C)C1CC(C(=O)O)C(=O)O1", "delta_h_a_to_b_ev": -0.391, "delta_g_a_to_b_ev": -0.401}
{"tautomer_a": "CN(C)C1CC(C(=O)O)=C(O)O1", "tautomer_b": "CN(C)C1CC(C(=O)O)C(=O)O1", "delta_h_a_to_b_ev": -0.502, "delta_g_a_to_b_ev": -0.495}
{"tautomer_a": "N=c1cnc(Cl)c[nH]1", "tautomer_b": "Nc1cnc(Cl)cn1", "delta_h_a_to_b_ev": -0.717, "delta_g_a_to_b_ev": -0.715}